Tautomeric equilibria, calculated (gas phase, 298.15 K, ±1.5 kJ/mol)

tautomer A,tautomer B,ΔH (A to B) (kJ/mol),ΔG (A to B) (kJ/mol)
NCC1=NCC(S)=N1,NCc1nc(S)c[nH]1,-43.6,-44.0
NCC1=NC(=S)CN1,NCc1nc(S)c[nH]1,-34.2,-34.9
NCc1ncc(S)[nH]1,NCc1nc(S)c[nH]1,1.4,0.1
NCC1=NCC(=S)N1,NCc1nc(S)c[nH]1,-9.7,-12.1